Enthalpies of isomers of C7H11NO2 (computed, gas phase, 298.15 K, machine-learned potential, ±0.2 kcal/mol)

isomer: relative enthalpy (kcal/mol)
NC(=O)[C@@H]1C=CCC[C@H]1O: 0.0
NC(=O)[C@@H]1C=CCC[C@@H]1O: 1.2